## Geometry (computed, isolated molecules, Å, at the energy minimum)

### CS(=O)(=O)CNC(=O)CN, C4H10N2O3S

20
C4H10N2O3S
C -0.794 -1.040 2.147
S -1.563 0.463 1.635
O -2.528 0.154 0.618
O -1.950 1.201 2.801
C -0.238 1.395 0.857
N 0.160 0.852 -0.399
C 1.198 -0.013 -0.505
O 1.890 -0.357 0.439
C 1.462 -0.512 -1.915
N 0.350 -0.250 -2.822
H -1.584 -1.627 2.610
H -0.010 -0.810 2.861
H -0.388 -1.552 1.280
H 0.606 1.412 1.543
H -0.655 2.395 0.749
H -0.397 0.991 -1.229
H 1.743 -1.563 -1.826
H 2.344 0.023 -2.265
H 0.672 -0.153 -3.772
H -0.319 -1.007 -2.807

Rotational constants (GHz): 2.221, 0.676, 0.614

### OC[C@H]1N[C@@H]1CO, C4H9NO2

16
C4H9NO2
O -1.869 -1.391 -0.460
C -1.827 0.029 -0.484
C -0.505 0.479 0.068
N 0.064 -0.227 1.226
C 0.706 -0.339 -0.100
C 2.071 0.296 -0.165
O 2.155 1.422 0.681
H -2.751 -1.674 -0.701
H -1.937 0.405 -1.505
H -2.634 0.446 0.125
H -0.385 1.554 0.116
H -0.482 -1.065 1.392
H 0.590 -1.283 -0.616
H 2.286 0.635 -1.178
H 2.823 -0.452 0.109
H 1.697 1.164 1.491

Rotational constants (GHz): 6.975, 1.458, 1.422